Reaction enthalpies from bond strengths (calculated, gas phase, 298.15 K, bond dissociation enthalpies in kJ/mol, ±2 kJ/mol)

C=C(C)CC(=O)N(C)CC(F)(F)F + F -> CF + C=CCC(=O)N(C)CC(F)(F)F
Broken: C-C in C=C(C)CC(=O)N(C)CC(F)(F)F 418.7, F-H in F 570.3
Formed: C-F in CF 461.5, C-H in C=CCC(=O)N(C)CC(F)(F)F 451.8
ΔH = 989.0 - 913.3 = 75.7 kJ/mol